## Calculated molecules in contact (gas phase, best geometry found, against the relaxed molecules far apart, ±0.4 kJ/mol)

| pair | binding energy (kJ/mol) |
| --- | --- |
| acetylene, C#C with cyclopentadiene, C1=CCC=C1 | 12 |
| benzene, c1ccccc1 with bromomethane, CBr | 14 |
| BCC(=C)C with benzene, c1ccccc1 | 14 |
| Br[C@@H]1CCO1 with ammonia, N | 18 |
| CCCC(=O)Br with chloromethane, CCl | 20 |
| C=C(O)CN with benzene, c1ccccc1 | 22 |
| ClCBr with c1cnc[nH]1 | 25 |
| C/N=C(/C)CN with trimethylamine, CN(C)C | 25 |
| CS[C@@H]1C=C1Br with hydrogen chloride, Cl | 26 |
| O=C1C[C@@H]1F with uracil, O=c1cc[nH]c(=O)[nH]1 | 29 |
| CC[C@@H](N)Br with methylamine, CN | 31 |
| ammonium, [NH4+] with sulfur dioxide, O=S=O | 59 |